# Conformers, computed (gas phase, atoms numbered as in the SMILES, hydrogens last, machine-learned potential, ±0.4 kJ/mol)

## C=C[C@@H]1S[C@@H](NC)N[C@H]2CC[C@@H](C(C)=O)[C@H]21

{"conformer": "1", "shape": "C1-C2-C3-S4 -120°; S4-C5-N6-C7 -66°; C11-C12-C13-C14 -99°", "delta_e_kj_per_mol": 0.00}
{"conformer": "2", "shape": "C1-C2-C3-S4 -119°; S4-C5-N6-C7 59°; C11-C12-C13-C14 -97°; hydrogen bond N8-H···O15 2.28 Å", "delta_e_kj_per_mol": 1.69}
{"conformer": "3", "shape": "C1-C2-C3-S4 113°; S4-C5-N6-C7 59°; C11-C12-C13-C14 -97°; hydrogen bond N8-H···O15 2.25 Å", "delta_e_kj_per_mol": 5.66}
{"conformer": "4", "shape": "C1-C2-C3-S4 -115°; S4-C5-N6-C7 -62°; C11-C12-C13-C14 -135°", "delta_e_kj_per_mol": 6.21}
{"conformer": "5", "shape": "C1-C2-C3-S4 -120°; S4-C5-N6-C7 -62°; C11-C12-C13-C14 -102°", "delta_e_kj_per_mol": 6.97}

## C=C[C@@H]1S[C@H](NC)N[C@@H]2CC[C@@H](C(C)=O)[C@@H]12

{"conformer": "1", "shape": "C1-C2-C3-S4 -122°; S4-C5-N6-C7 163°; C11-C12-C13-C14 -95°; C2 on C3 equatorial; N6 on C5 equatorial; C10 on C9 equatorial; C12 on C16 equatorial", "delta_e_kj_per_mol": 0.00}
{"conformer": "2", "shape": "C1-C2-C3-S4 -117°; S4-C5-N6-C7 -75°; C11-C12-C13-C14 -98°; C2 on C3 equatorial; N6 on C5 equatorial; C10 on C9 equatorial; C12 on C16 equatorial", "delta_e_kj_per_mol": 6.16}
{"conformer": "3", "shape": "C1-C2-C3-S4 107°; S4-C5-N6-C7 68°; C11-C12-C13-C14 -105°; C2 on C3 equatorial; N6 on C5 equatorial; C10 on C9 equatorial; C12 on C16 equatorial", "delta_e_kj_per_mol": 9.47}
{"conformer": "4", "shape": "C1-C2-C3-S4 104°; S4-C5-N6-C7 -55°; C11-C12-C13-C14 -105°; C2 on C3 equatorial; N6 on C5 equatorial; C10 on C9 equatorial; C12 on C16 equatorial", "delta_e_kj_per_mol": 10.49}
{"conformer": "5", "shape": "C1-C2-C3-S4 -119°; S4-C5-N6-C7 163°; C11-C12-C13-C14 55°; C2 on C3 equatorial; N6 on C5 equatorial; C10 on C9 equatorial; C12 on C16 equatorial", "delta_e_kj_per_mol": 15.65}

## C=C[C@@H]1SC(OC)(OC)N[C@@H]1C(=O)Cc1oncc1C

{"conformer": "1", "shape": "C1-C2-C3-S4 -118°; S4-C5-O6-C7 61°; S4-C5-O8-C9 179°; N10-C11-C12-O13 -17°; C11-C12-C14-C15 -172°", "delta_e_kj_per_mol": 0.00}
{"conformer": "2", "shape": "C1-C2-C3-S4 105°; S4-C5-O6-C7 -65°; S4-C5-O8-C9 -66°; N10-C11-C12-O13 16°; C11-C12-C14-C15 -58°", "delta_e_kj_per_mol": 4.46}
{"conformer": "3", "shape": "C1-C2-C3-S4 -6°; S4-C5-O6-C7 -175°; S4-C5-O8-C9 -64°; N10-C11-C12-O13 165°; C11-C12-C14-C15 -176°", "delta_e_kj_per_mol": 8.10}
{"conformer": "4", "shape": "C1-C2-C3-S4 108°; S4-C5-O6-C7 61°; S4-C5-O8-C9 177°; N10-C11-C12-O13 -7°; C11-C12-C14-C15 93°", "delta_e_kj_per_mol": 9.05}
{"conformer": "5", "shape": "C1-C2-C3-S4 16°; S4-C5-O6-C7 175°; S4-C5-O8-C9 -57°; N10-C11-C12-O13 180°; C11-C12-C14-C15 -178°", "delta_e_kj_per_mol": 11.00}

## C=C[C@@H]1S[C@@]1(OC)OCCc1cc(S(=O)(=O)C[N+](=O)[O-])ccn1

{"conformer": "1", "shape": "C1-C2-C3-S4 -131°; S4-C5-O6-C7 74°; S4-C5-O8-C9 153°; C5-O8-C9-C10 -172°; O8-C9-C10-C11 64°", "delta_e_kj_per_mol": 0.00}
{"conformer": "2", "shape": "C1-C2-C3-S4 -130°; S4-C5-O6-C7 72°; S4-C5-O8-C9 -55°; C5-O8-C9-C10 135°; O8-C9-C10-C11 -66°", "delta_e_kj_per_mol": 0.37}
{"conformer": "3", "shape": "C1-C2-C3-S4 -134°; S4-C5-O6-C7 -160°; S4-C5-O8-C9 -72°; C5-O8-C9-C10 168°; O8-C9-C10-C11 -70°", "delta_e_kj_per_mol": 0.50}
{"conformer": "4", "shape": "C1-C2-C3-S4 14°; S4-C5-O6-C7 -158°; S4-C5-O8-C9 -78°; C5-O8-C9-C10 154°; O8-C9-C10-C11 -69°", "delta_e_kj_per_mol": 10.54}
{"conformer": "5", "shape": "C1-C2-C3-S4 -8°; S4-C5-O6-C7 74°; S4-C5-O8-C9 158°; C5-O8-C9-C10 -175°; O8-C9-C10-C11 -179°", "delta_e_kj_per_mol": 19.06}